# Reaction enthalpies from bond strengths (calculated, isolated molecules, 298.15 K, bond dissociation enthalpies in kJ/mol, from a machine-learned potential, ±1.9 kJ/mol)

SCC#CCS + hydrogen chloride (Cl) -> SCC#CCl + methanethiol (CS): ΔH 64.1 kJ/mol
  broken: C-C in SCC#CCS 489.0, Cl-H in hydrogen chloride (Cl) 431.1
  formed: C-Cl in SCC#CCl 459.3, C-H in methanethiol (CS) 396.7

CCCC(C)C#N + bromine (BrBr) -> CC(C#N)CBr + bromoethane (CCBr): ΔH -21.0 kJ/mol
  broken: C-C in CCCC(C)C#N 379.3, Br-Br in bromine (BrBr) 192.5
  formed: C-Br in CC(C#N)CBr 296.3, C-Br in bromoethane (CCBr) 296.5